**Calculated bonds broken and formed (gas phase, 298.15 K, bond dissociation enthalpies in kcal/mol, ±0.5 kcal/mol)**

CC(C)COC(=O)NCCN + Cl -> NCCNC(=O)OCCl + CCC
Broken: C-C in CC(C)COC(=O)NCCN 87.8, Cl-H in Cl 103.0
Formed: C-Cl in NCCNC(=O)OCCl 81.0, C-H in CCC 98.4
ΔH = 190.8 - 179.4 = 11.4 kcal/mol

CCC1=CC1[Si](C)(C)C + O -> C[Si](C)(C)C1C=C1CO + C
Broken: C-C in CCC1=CC1[Si](C)(C)C 72.2, O-H in O 118.6
Formed: C-O in C[Si](C)(C)C1C=C1CO 75.0, C-H in C 104.7
ΔH = 190.8 - 179.7 = 11.1 kcal/mol